# Vibrations (computed, isolated molecules, harmonic)

## C=CC[C@@H](NN)C(=O)O, C5H10N2O2

Vibrational wavenumbers, cm⁻¹: 42, 65, 95, 146, 185, 199, 271, 334, 348, 390, 486, 502, 600, 645, 671, 776, 793, 844, 941, 949, 960, 993, 1019, 1076, 1119, 1154, 1169, 1219, 1243, 1289, 1306, 1330, 1335, 1361, 1420, 1462, 1493, 1521, 1665, 1696, 1802, 3023, 3094, 3106, 3144, 3167, 3238, 3460, 3472, 3589, 3759
Zero-point energy: 4.337 eV
Entropy at 298.15 K (vibrations below 60 cm^-1 counted as 60): 412.0 J/(mol K)
Rotational constants (GHz): 2.374, 1.113, 0.865

## C=CC[C@@H](NOC(F)(F)F)C(=O)O, C6H8F3NO3

Vibrational wavenumbers, cm⁻¹: 38, 42, 54, 73, 81, 88, 152, 182, 236, 302, 308, 352, 433, 437, 497, 517, 601, 612, 633, 648, 663, 691, 774, 816, 881, 925, 947, 948, 998, 1019, 1062, 1097, 1121, 1168, 1211, 1232, 1249, 1265, 1291, 1304, 1328, 1330, 1364, 1434, 1462, 1490, 1520, 1697, 1818, 3044, 3095, 3118, 3146, 3157, 3242, 3473, 3760
Zero-point energy: 4.118 eV
Entropy at 298.15 K (vibrations below 60 cm^-1 counted as 60): 485.8 J/(mol K)
Rotational constants (GHz): 1.540, 0.407, 0.372

## C=CC[C@@H](N[S@@](C)=O)C(=O)O, C6H11NO3S

Vibrational wavenumbers, cm⁻¹: 42, 60, 74, 86, 127, 173, 204, 217, 256, 296, 334, 355, 392, 411, 453, 524, 591, 641, 692, 722, 738, 812, 852, 898, 935, 946, 962, 967, 993, 1023, 1041, 1099, 1145, 1167, 1215, 1261, 1297, 1317, 1326, 1343, 1374, 1411, 1440, 1457, 1462, 1474, 1484, 1695, 1819, 3026, 3046, 3049, 3120, 3144, 3154, 3162, 3175, 3238, 3425, 3491
Zero-point energy: 4.751 eV
Entropy at 298.15 K (vibrations below 60 cm^-1 counted as 60): 463.9 J/(mol K)
Rotational constants (GHz): 1.114, 0.733, 0.486

## C=CC[C@@H](Nc1ccccc1)C(=O)O, C11H13NO2

Vibrational wavenumbers, cm⁻¹: 34, 48, 73, 99, 114, 146, 184, 221, 256, 322, 337, 362, 413, 508, 528, 554, 573, 612, 630, 653, 704, 718, 736, 773, 800, 834, 844, 898, 908, 928, 947, 962, 979, 999, 1015, 1028, 1043, 1051, 1098, 1122, 1154, 1173, 1205, 1227, 1241, 1280, 1300, 1330, 1334, 1360, 1371, 1398, 1405, 1461, 1464, 1480, 1531, 1539, 1645, 1656, 1691, 1841, 3024, 3044, 3083, 3147, 3159, 3169, 3186, 3194, 3202, 3214, 3238, 3565, 3590
Zero-point energy: 6.072 eV
Entropy at 298.15 K (vibrations below 60 cm^-1 counted as 60): 473.7 J/(mol K)
Rotational constants (GHz): 0.985, 0.497, 0.377

## C=CC[C@@H](Nc1cccs1)C(=O)O, C9H11NO2S

Vibrational wavenumbers, cm⁻¹: 35, 57, 74, 76, 80, 121, 196, 219, 249, 297, 333, 402, 462, 489, 511, 568, 571, 580, 610, 635, 678, 682, 748, 785, 788, 795, 857, 862, 897, 899, 943, 994, 1010, 1031, 1066, 1097, 1133, 1153, 1196, 1226, 1262, 1281, 1286, 1318, 1328, 1370, 1388, 1419, 1458, 1485, 1506, 1531, 1589, 1693, 1815, 2990, 3052, 3108, 3143, 3169, 3214, 3227, 3237, 3262, 3563, 3772
Zero-point energy: 5.137 eV
Entropy at 298.15 K (vibrations below 60 cm^-1 counted as 60): 479.5 J/(mol K)
Rotational constants (GHz): 1.365, 0.376, 0.349

## C=CC[C@@H](Nc1ccncc1)C(=O)O, C10H12N2O2

Vibrational wavenumbers, cm⁻¹: 37, 64, 76, 76, 80, 119, 184, 222, 239, 300, 346, 395, 405, 461, 494, 541, 563, 569, 595, 655, 676, 680, 746, 788, 820, 839, 845, 867, 912, 946, 968, 997, 1000, 1004, 1008, 1029, 1083, 1116, 1146, 1160, 1205, 1234, 1252, 1268, 1284, 1318, 1326, 1340, 1371, 1373, 1414, 1452, 1459, 1486, 1516, 1552, 1621, 1651, 1694, 1817, 3013, 3053, 3109, 3144, 3167, 3167, 3170, 3189, 3207, 3238, 3587, 3770
Zero-point energy: 5.734 eV
Entropy at 298.15 K (vibrations below 60 cm^-1 counted as 60): 481.3 J/(mol K)
Rotational constants (GHz): 1.402, 0.361, 0.336